## Calculated bonds broken and formed (isolated molecules, 298.15 K, bond dissociation enthalpies in kcal/mol, machine-learned potential, ±0.5 kcal/mol)

N#Cc1cc(S)on1 + Cl → N#Cc1cc(Cl)on1 + S
Broken: C-S in N#Cc1cc(S)on1 94.1, Cl-H in Cl 103.0
Formed: C-Cl in N#Cc1cc(Cl)on1 99.6, S-H in S 90.9
ΔH = 197.1 - 190.5 = 6.6 kcal/mol